## Car of single atoms of Al, Cl and H, Al8H10Cl8, computed

Start (Å):
Al (-5.35, 0.00, 0.03); Cl (-3.72, -0.00, 0.00); H (-2.19, -0.06, 0.10); H (-0.58, 0.01, 0.05); Al (0.89, -0.02, 0.09); Al (2.63, -0.00, -0.09); H (3.97, 0.02, 0.03); H (5.25, 0.28, 0.01); H (5.37, 1.78, -0.08); Al (3.96, 2.29, -0.00); H (2.46, 2.24, -0.10); Al (1.91, 3.68, 0.07); H (0.61, 4.25, 0.05); H (-0.93, 4.26, -0.07); Cl (-2.29, 4.02, 0.03); Al (-3.02, 2.46, -0.02); Al (-4.27, 2.11, -0.06); H (-5.22, 1.56, -0.06); Cl (-1.71, -1.66, -0.03); Cl (-4.58, -1.58, 0.09); Al (-3.95, -2.89, 0.06); Cl (-2.53, -2.85, 0.03); Cl (4.83, -1.61, -0.02); Cl (1.77, -1.62, -0.03); Cl (2.55, -2.78, 0.00); H (3.90, -2.97, 0.01)

Relaxed: Al2HCl, Al2H2, AlHCl, AlCl2, 2 HCl and 4 other small pieces
Energy released: 12186 kJ/mol, ±2%

Heated to 2200 K, 1.5 ps at each temperature: Al3HCl3, AlHCl, 2 HCl (hydrogen chloride), 2 H2 (hydrogen), 2 AlH and 2 AlCl

* * *

## Heart of single atoms of Be and O, Be10O10

Start (Å):
O (0.05, 1.63, 0.10); Be (0.79, 3.04, -0.05); O (2.00, 3.94, -0.01); Be (3.70, 3.70, 0.08); O (4.92, 2.71, 0.07); Be (5.26, 1.28, 0.05); O (4.87, -0.36, 0.03); Be (3.84, -1.48, 0.01); O (2.67, -2.73, 0.03); Be (1.35, -3.71, 0.05); O (0.31, -4.96, 0.00); Be (-1.32, -3.60, -0.02); O (-2.65, -2.58, -0.01); Be (-3.81, -1.37, -0.03); O (-4.67, -0.32, 0.06); Be (-5.16, 1.16, 0.03); O (-4.88, 2.80, 0.02); Be (-3.64, 3.76, 0.00); O (-2.01, 4.05, -0.06); Be (-0.73, 3.06, 0.04)

Relaxed: Be10O10
Energy released: 17.3 eV, ±2%

* * *

## Star of single atoms of H, Na and O, Na7H3O10

Start (Å):
O (-0.45, 3.93, -0.04); O (-0.82, 2.38, -0.03); Na (-1.43, 0.95, 0.03); O (-1.97, -0.58, 0.03); Na (-2.31, -1.97, 0.01); Na (-2.88, -3.44, 0.01); H (-1.42, -3.15, 0.04); O (-0.11, -2.01, -0.10); O (1.16, -1.22, -0.10); O (2.32, -0.42, -0.06); O (3.59, 0.66, 0.14); Na (4.86, 1.52, 0.08); H (2.29, 1.63, -0.07); Na (0.73, 1.59, -0.04); O (-2.34, 1.66, -0.01); O (-3.88, 1.74, -0.02); H (-3.58, 0.60, 0.05); Na (1.37, -3.06, -0.10); Na (2.59, -4.00, 0.04); O (2.29, -1.94, -0.13)

Relaxed: Na7H3O10
Energy released: 1504 kcal/mol, ±2%

Heated to 2200 K, 1.5 ps at each temperature: Na6H2O8, HNa and O2 (oxygen)

* * *

## Table of single atoms of C, C22

Start (Å):
C -3.41 -2.45 -0.09
C -1.81 -2.34 0.01
C -0.17 -2.31 -0.08
C 1.45 -2.36 -0.04
C 3.20 -2.38 0.03
C 3.39 -0.91 0.12
C 3.55 0.76 0.06
C 3.43 2.33 0.04
C 1.86 2.21 -0.03
C 0.22 2.47 -0.02
C -1.38 2.29 0.02
C -3.12 2.22 -0.07
C -3.51 0.94 -0.03
C -3.56 -0.66 0.06
C -3.52 -2.35 -1.70
C -3.48 -2.27 -3.51
C -3.37 2.24 -1.68
C -3.50 2.33 -3.44
C 3.48 -2.30 -1.63
C 3.46 -2.18 -3.56
C 3.54 2.39 -1.68
C 3.53 2.27 -3.46

Relaxed: C22
Energy released: 1110 kcal/mol, ±2%

Relaxed positions (Å):
C (-2.30, -1.70, -1.15); C (-1.31, -2.56, -1.06); C (0.06, -2.71, -0.94); C (1.27, -2.63, -0.83); C (2.63, -2.26, -0.70); C (2.79, -0.85, -0.68); C (2.68, 0.36, -0.68); C (2.32, 1.70, -0.70); C (1.33, 2.55, -0.80); C (-0.04, 2.71, -0.94); C (-1.24, 2.62, -1.06); C (-2.61, 2.25, -1.20); C (-2.77, 0.84, -1.21); C (-2.66, -0.37, -1.19); C (-2.66, -3.13, -1.18); C (-3.51, -4.12, -1.26); C (-3.62, 3.13, -1.31); C (-4.59, 3.97, -1.42); C (3.65, -3.14, -0.62); C (4.63, -3.97, -0.55); C (2.68, 3.13, -0.66); C (3.52, 4.12, -0.56)

* * *

## Tree of single atoms of C and F, C8F4

Start (Å):
C (0.03, 0.00, 0.05); C (0.06, 1.38, -0.03); C (-0.05, 2.71, -0.04); C (-0.14, 4.21, 0.03); C (-0.06, 5.50, 0.06); C (0.03, 6.75, 0.09); F (-2.95, 2.88, -0.02); F (-1.44, 2.35, 0.13); F (1.56, 2.42, 0.03); F (2.99, 2.88, -0.04); C (-1.89, 5.25, 0.01); C (1.99, 5.34, -0.05)

Relaxed: C8F4
Energy released: 2531 kJ/mol, ±2%

* * *

## Tree of single atoms of C and N, C8N4

Start (Å):
C -0.04 0.01 -0.04
C 0.12 1.47 0.10
C -0.01 2.87 0.02
C 0.01 4.28 0.04
C 0.02 5.70 -0.02
C 0.01 7.16 -0.00
N -3.08 3.09 0.01
N -1.56 2.49 -0.02
N 1.57 2.69 -0.03
N 3.17 3.03 -0.08
C -1.98 5.61 -0.02
C 2.02 5.52 -0.08

Relaxed: C8 and 2 N2 (nitrogen)
Energy released: 27.5 eV, ±2%

Relaxed positions (Å):
C (-0.55, -0.28, 0.11); C (-0.28, 0.98, 0.08); C (-0.01, 2.25, 0.04); C (0.27, 3.48, 0.00); C (0.49, 4.77, -0.03); C (-0.25, 6.12, -0.03); N (-4.31, 3.54, 0.01); N (-3.22, 3.43, -0.03); N (3.69, 3.62, -0.08); N (4.79, 3.58, -0.10); C (-1.54, 6.40, 0.01); C (1.16, 5.99, -0.09)